# Dissociation curves of CB(C)CCO and acetaldehyde (CC=O), H···O, computed (isolated molecules, molecules kept rigid in the shapes that they have in contact, zero with the same shapes far apart, ±0.4 kJ/mol)

distance (Å): interaction energy (kJ/mol)
1.56: -9.1
1.76: -24.1
1.96: -27.4
2.16: -25.7
2.36: -22.2
2.66: -16.8
2.96: -12.3
3.46: -7.3
3.96: -4.5
4.96: -1.9
5.96: -1.0
7.96: -0.4